**Conformers (computed, gas phase, atoms numbered as in the SMILES, hydrogens last, ±0.1 kcal/mol)**

O=C(N[C@@H]1CCCCO1)c1ncn[nH]1:

| conformer | shape | relative energy (kcal/mol) |
| --- | --- | --- |
| 1 | O1-C2-N3-C4 1°; C2-N3-C4-C5 -81°; O1-C2-C10-N11 -180°; N3 on C4 equatorial | 0.00 |
| 2 | O1-C2-N3-C4 10°; C2-N3-C4-C5 -70°; O1-C2-C10-N11 -178°; N3 on C4 axial | 1.47 |
| 3 | O1-C2-N3-C4 3°; C2-N3-C4-C5 -26°; O1-C2-C10-N11 -179°; N3 on C4 axial | 1.98 |
| 4 | O1-C2-N3-C4 -177°; C2-N3-C4-C5 -95°; O1-C2-C10-N11 -174°; N3 on C4 equatorial | 3.92 |
| 5 | O1-C2-N3-C4 7°; C2-N3-C4-C5 -72°; O1-C2-C10-N11 -179° | 5.10 |

CN[C@@H](Nc1cccs1)c1cncnc1:

| conformer | shape | relative energy (kcal/mol) |
| --- | --- | --- |
| 1 | C1-N2-C3-N4 55°; N2-C3-N4-C5 49°; C3-N4-C5-C6 33°; N2-C3-C10-C11 -152° | 0.00 |
| 2 | C1-N2-C3-N4 -50°; N2-C3-N4-C5 -58°; C3-N4-C5-C6 -29°; N2-C3-C10-C11 -158° | 0.16 |
| 3 | C1-N2-C3-N4 170°; N2-C3-N4-C5 -179°; C3-N4-C5-C6 -122°; N2-C3-C10-C11 140° | 0.28 |
| 4 | C1-N2-C3-N4 72°; N2-C3-N4-C5 -179°; C3-N4-C5-C6 -128°; N2-C3-C10-C11 131° | 0.48 |
| 5 | C1-N2-C3-N4 170°; N2-C3-N4-C5 -164°; C3-N4-C5-C6 161°; N2-C3-C10-C11 98° | 1.11 |

C=C[C@@H](S/C=C/CCl)N(C)C:

| conformer | shape | relative energy (kcal/mol) |
| --- | --- | --- |
| 1 | C1-C2-C3-S4 17°; C2-C3-S4-C5 -144°; C3-S4-C5-C6 -160°; C5-C6-C7-Cl8 112°; C2-C3-N9-C10 -64° | 0.00 |
| 2 | C1-C2-C3-S4 3°; C2-C3-S4-C5 -77°; C3-S4-C5-C6 157°; C5-C6-C7-Cl8 116°; C2-C3-N9-C10 -67° | 0.28 |
| 3 | C1-C2-C3-S4 126°; C2-C3-S4-C5 -178°; C3-S4-C5-C6 157°; C5-C6-C7-Cl8 118°; C2-C3-N9-C10 75° | 0.57 |
| 4 | C1-C2-C3-S4 126°; C2-C3-S4-C5 -179°; C3-S4-C5-C6 160°; C5-C6-C7-Cl8 -113°; C2-C3-N9-C10 75° | 0.65 |
| 5 | C1-C2-C3-S4 110°; C2-C3-S4-C5 71°; C3-S4-C5-C6 -160°; C5-C6-C7-Cl8 111°; C2-C3-N9-C10 175° | 0.97 |

C=C[C@@H](S/C=C\CCl)N(C)C:

| conformer | shape | relative energy (kcal/mol) |
| --- | --- | --- |
| 1 | C1-C2-C3-S4 16°; C2-C3-S4-C5 -143°; C3-S4-C5-C6 -144°; C5-C6-C7-Cl8 124°; C2-C3-N9-C10 -63° | 0.00 |
| 2 | C1-C2-C3-S4 -145°; C2-C3-S4-C5 -146°; C3-S4-C5-C6 -150°; C5-C6-C7-Cl8 125°; C2-C3-N9-C10 162° | 0.49 |
| 3 | C1-C2-C3-S4 3°; C2-C3-S4-C5 -77°; C3-S4-C5-C6 149°; C5-C6-C7-Cl8 -118°; C2-C3-N9-C10 165° | 0.61 |
| 4 | C1-C2-C3-S4 113°; C2-C3-S4-C5 -70°; C3-S4-C5-C6 -143°; C5-C6-C7-Cl8 127°; C2-C3-N9-C10 170° | 1.12 |
| 5 | C1-C2-C3-S4 110°; C2-C3-S4-C5 69°; C3-S4-C5-C6 -152°; C5-C6-C7-Cl8 131°; C2-C3-N9-C10 52° | 1.46 |